Computed positions (Å), relaxed molecules. Atoms in no particular order

{"atoms": ["H", "O", "H", "H", "C", "C", "C", "H", "C", "C", "O", "C"],
 "positions": [[0.214, -2.373, 1.513], [0.451, -0.986, -0.008], [0.085, 1.918, -1.69], [-1.261, 1.647, 0.9], [0.0, 0.279, -0.225], [-0.055, -1.383, 1.198], [0.41, 0.916, -1.457], [-1.327, -0.442, 2.68], [-0.776, 0.692, 0.811], [-0.809, -0.4, 1.74], [1.876, -0.189, -3.123], [1.192, 0.321, -2.338]]}

SMILES: O=C=Cc1ccco1


{"atoms": ["H", "H", "C", "H", "H", "N", "C", "F", "C", "H", "O", "C", "H", "H", "H", "C", "H", "C", "O", "O", "C", "F", "H", "F", "N", "C", "H", "C", "C"],
 "positions": [[2.116, 2.024, 2.802], [-1.216, -4.098, -3.724], [-0.406, -1.115, -1.413], [-1.516, -2.151, 0.091], [0.115, -2.19, -4.565], [0.904, 0.869, 1.633], [-0.989, -3.264, -3.075], [-1.69, 2.762, 4.289], [-1.165, -2.178, -0.93], [1.021, 2.54, -1.88], [0.21, 2.369, 3.345], [-0.794, 1.829, 4.042], [1.691, 0.354, -1.276], [-2.043, -4.072, -1.384], [0.589, -0.257, -3.114], [0.823, 0.844, -0.823], [1.332, 0.655, 3.647], [0.054, -1.107, -2.724], [-0.164, -0.106, -0.509], [2.047, 2.44, 0.448], [-1.455, -3.248, -1.763], [-0.39, 1.311, 5.208], [-0.493, 2.279, -1.342], [-1.399, 0.826, 3.38], [0.314, 1.825, -1.753], [1.214, 1.434, 2.899], [0.216, 0.142, 1.551], [1.312, 1.475, 0.486], [-0.24, -2.194, -3.545]]}

SMILES: N[C@H](Oc1ccccc1)C(=O)NCOC(F)(F)F


{"atoms": ["H", "C", "O", "C", "H", "H", "C", "O", "H", "H", "H", "H", "C", "C", "N", "C", "H", "H"],
 "positions": [[-0.41, -1.616, 2.184], [0.007, 0.423, 2.093], [-1.253, -2.035, -0.335], [0.1, 2.215, -1.374], [0.939, 2.866, -1.599], [-1.299, 0.071, -1.983], [0.839, -1.234, 0.453], [0.572, 0.879, -1.508], [-2.001, -1.842, -0.905], [-0.708, 2.41, -2.082], [-0.251, 2.398, -0.358], [1.248, -1.175, 2.585], [-0.305, -1.052, -0.482], [-0.425, -0.042, -1.347], [-0.314, 1.528, 2.2], [0.421, -0.968, 1.908], [1.643, -0.563, 0.166], [1.198, -2.261, 0.385]]}

SMILES: CO/C=C(/O)CCC#N


{"atoms": ["O", "C", "H", "H", "O", "C", "C", "H", "H", "H", "C", "O", "H", "H", "B", "H", "O", "C", "O", "O", "C", "H"],
 "positions": [[3.175, 1.022, -1.058], [0.268, 0.307, 0.071], [-3.473, -0.61, 0.841], [0.362, 2.008, -1.288], [-3.021, -1.456, 0.989], [0.209, 1.804, -0.228], [-1.178, -0.111, -0.193], [-1.313, -0.276, -1.271], [1.09, -0.311, -1.819], [0.9, 2.407, 0.354], [-1.95, 1.15, 0.119], [-0.894, -2.439, 0.723], [4.138, -0.123, 0.654], [0.494, 0.164, 1.131], [-1.746, -1.391, 0.552], [-1.318, -3.172, 1.177], [3.286, -0.56, 0.524], [2.675, 0.087, -0.488], [-1.127, 2.212, 0.131], [-3.128, 1.247, 0.349], [1.299, -0.452, -0.759], [1.251, -1.51, -0.511]]}

SMILES: O=C(O)C[C@H]1COC(=O)[C@@H]1B(O)O


{"atoms": ["C", "C", "H", "C", "C", "C", "H", "H", "H", "C", "H", "H", "H", "H", "C", "H", "C", "H", "O", "O", "C", "H", "H", "C", "C", "C", "H", "H"],
 "positions": [[1.892, -2.825, 1.722], [2.096, -2.108, 0.619], [-3.236, -0.27, 0.312], [-2.851, 0.334, -3.013], [-0.939, 1.111, -1.757], [1.389, 0.394, 2.312], [-3.36, 0.203, -3.957], [-0.274, 2.713, 0.284], [-1.133, 1.277, -3.882], [-1.546, 0.676, -0.586], [1.543, -3.845, 1.666], [1.912, -2.549, -0.354], [1.967, -0.094, -0.074], [0.044, 1.559, -1.73], [-1.604, 0.941, -2.97], [0.616, -0.362, 2.168], [-2.795, 0.062, -0.616], [1.502, 0.575, 3.379], [2.655, -0.093, 1.875], [-0.949, 0.784, 0.645], [-3.441, -0.109, -1.831], [3.607, -0.666, 0.198], [-4.411, -0.585, -1.854], [-0.036, 1.794, 0.805], [1.02, 1.658, 1.603], [2.593, -0.692, 0.599], [2.075, -2.401, 2.7], [1.662, 2.518, 1.731]]}

SMILES: C=CCOC/C=C\Oc1ccccc1


{"atoms": ["C", "H", "H", "H", "C", "C", "H", "C", "F", "H", "H", "H", "H", "H", "C", "H", "C", "C", "H", "H", "C", "C", "F", "F", "H", "C", "Si"],
 "positions": [[-0.92, 0.644, 0.87], [0.694, 3.268, -2.231], [2.945, 1.365, -0.209], [-0.699, 0.103, -3.177], [-1.531, -0.056, 1.904], [0.218, 2.715, -1.419], [-2.233, 0.438, 2.56], [-0.015, 0.023, 0.001], [-3.071, -1.679, 3.538], [-0.123, -3.095, 1.386], [0.458, 3.228, -0.487], [3.027, -0.137, -1.124], [0.953, -1.854, -0.438], [-0.861, 2.771, -1.569], [0.259, -1.335, 0.212], [0.848, 0.61, -3.859], [-1.24, -1.403, 2.086], [-1.859, -2.151, 3.227], [3.187, 1.406, -1.957], [-1.161, 1.69, 0.739], [-0.343, -2.047, 1.241], [0.379, 0.105, -3.014], [-1.113, -2.062, 4.339], [-1.995, -3.454, 2.959], [0.717, -0.932, -3.018], [2.665, 0.891, -1.15], [0.817, 0.948, -1.407]]}

SMILES: C[Si](C)(C)c1ccc(C(F)(F)F)cc1


{"atoms": ["H", "H", "S", "H", "H", "O", "C", "C", "H", "H", "C", "N", "S", "C", "H", "O", "O"],
 "positions": [[0.748, -1.975, -0.797], [-0.264, -0.564, -2.763], [0.869, 0.715, -0.212], [0.927, 1.623, 1.956], [1.339, 2.788, 0.661], [2.129, 0.066, -0.013], [-0.209, -0.901, 1.627], [-0.305, -1.718, -0.693], [-1.978, 0.044, -0.759], [-0.821, -2.556, -0.229], [0.659, 1.999, 0.973], [0.007, -1.213, 2.719], [-1.101, -1.501, -2.3], [-0.453, -0.496, 0.237], [-0.371, 2.339, 0.935], [-1.692, 0.126, 0.166], [0.515, 1.221, -1.507]]}

SMILES: CS(=O)(=O)[C@](O)(C#N)CS


{"atoms": ["H", "H", "C", "H", "S", "C", "H", "H", "H", "O", "C", "O", "C", "H", "O", "H", "C", "O", "C", "H", "H", "O", "H", "C", "H"],
 "positions": [[-2.428, 1.265, -1.617], [-1.135, -0.77, 3.004], [-1.686, 0.479, -1.499], [0.934, -0.747, 4.393], [-0.143, -0.907, -3.05], [0.938, -0.163, 3.487], [2.134, -1.066, -3.381], [1.502, 0.756, 3.541], [1.488, 0.505, -3.931], [-0.25, -1.777, -1.923], [0.91, -0.885, 2.171], [-1.005, 0.403, -2.744], [-0.712, 1.117, 1.993], [-2.192, -0.455, -1.267], [0.411, 1.084, -0.471], [1.447, -0.444, 1.344], [1.475, -0.236, -3.138], [-0.522, -1.348, -4.344], [-0.314, -0.16, 2.653], [-1.394, 1.696, 2.61], [1.714, 0.204, -2.177], [-1.458, 0.855, 0.778], [0.886, -1.963, 2.183], [-0.76, 0.837, -0.357], [0.16, 1.719, 1.745]]}

SMILES: CS(=O)(=O)OCC(=O)OCC1CC1